A distorted molecule: calculated positions (pm) and forces (nN, ±0.014); atoms in the order of the SMILES, hydrogens last

## CC[C@@H](C)SC

Energy above the relaxed shape: 755 zJ

atom x y z Fx Fy Fz
C1 165.3 -172.1 14.1 10.156 7.181 -2.683
C2 152.1 -42.8 -74.0 -20.375 -13.299 1.112
C3 25.7 44.3 -19.9 -5.023 -8.754 8.213
C4 -19.3 169.7 -73.1 8.103 2.415 0.180
S5 -139.3 -76.9 -22.4 1.329 1.194 0.175
C6 -252.3 11.3 100.2 10.882 8.303 -4.036
H7 200.1 -143.6 113.6 0.262 0.356 -0.076
H8 255.7 -212.3 -39.2 -1.235 -1.063 1.504
H9 95.8 -239.2 31.7 -6.226 -4.472 -0.463
H10 101.7 -61.4 -166.8 2.097 -0.589 -2.040
H11 203.7 28.0 -61.7 14.839 14.071 1.322
H12 20.9 30.4 97.2 1.297 1.897 -3.185
H13 86.3 222.1 -59.7 -3.445 0.861 0.106
H14 -102.3 220.9 -30.8 -0.576 0.370 0.316
H15 -12.6 157.4 -176.3 -1.703 0.336 -3.333
H16 -317.9 -55.4 104.3 -10.191 -7.727 0.637
H17 -270.8 109.9 53.3 -1.122 -1.244 0.885
H18 -205.1 23.6 194.2 0.934 0.162 1.371

Bond to hydrogen, length, relaxed length, force on H away from its neighbour:
C1–H7 109.2 109.0 0.107
C1–H8 112.4 108.8 -1.327
C1–H9 98.2 108.8 7.379
C2–H10 107.2 109.4 0.882
C2–H11 88.5 109.3 20.100
C3–H12 118.0 109.4 -3.436
C4–H13 118.6 109.1 -2.674
C4–H14 106.3 108.8 0.754
C4–H15 104.1 109.0 3.153
C6–H16 93.6 108.7 12.671
C6–H17 110.7 108.8 -1.295
C6–H18 105.9 108.8 1.652